# Enthalpies of isomers (computed, isolated molecules, 298.15 K)

## C7H7N3O2 (±2 kJ/mol)

isomer	relative enthalpy (kJ/mol)
CC(=O)Nc1ncc(C=O)cn1	0.0
O=[N+]([O-])c1cnc(C2CC2)nc1	380.3
O=[N+]([O-])c1ncc(C2CC2)cn1	409.0

## C8H9ClN2S (±0.9 kJ/mol)

isomer	relative enthalpy (kJ/mol)
Nc1ccc(S[C@H]2C[C@@H]2Cl)nc1	0.0
Nc1ccc(S[C@H]2C[C@H]2Cl)nc1	4.6